Vibrations (computed, gas phase, harmonic)

**O=[N+]([O-])/C=C/C=N\c1ccc(F)cc1, C9H7FN2O2**

Vibrational wavenumbers, cm⁻¹: 33, 38, 52, 112, 132, 170, 207, 274, 333, 362, 409, 423, 445, 480, 543, 555, 642, 673, 709, 726, 754, 764, 827, 851, 861, 872, 951, 965, 973, 985, 1001, 1031, 1110, 1142, 1170, 1213, 1239, 1267, 1303, 1307, 1318, 1384, 1422, 1443, 1541, 1589, 1637, 1652, 1654, 1687, 3126, 3191, 3204, 3215, 3219, 3220, 3244
Zero-point energy: 93.9 kcal/mol
Entropy at 298.15 K (vibrations below 60 cm^-1 counted as 60): 460.0 J/(mol K)
Rotational constants (GHz): 1.356, 0.306, 0.265

**O=[N+]([O-])/C=C\C=N\c1ccc(F)cc1, C9H7FN2O2**

Vibrational wavenumbers, cm⁻¹: 28, 33, 52, 85, 160, 167, 225, 283, 325, 354, 404, 428, 450, 475, 530, 559, 632, 646, 693, 731, 772, 815, 824, 836, 858, 876, 937, 958, 976, 997, 999, 1030, 1113, 1132, 1170, 1231, 1245, 1271, 1310, 1320, 1342, 1384, 1403, 1447, 1542, 1586, 1626, 1637, 1652, 1684, 3159, 3187, 3196, 3206, 3219, 3221, 3257
Zero-point energy: 93.9 kcal/mol
Entropy at 298.15 K (vibrations below 60 cm^-1 counted as 60): 460.1 J/(mol K)
Rotational constants (GHz): 2.241, 0.242, 0.221

**O=[N+]([O-])/C=C/C=N\c1ccc([N+](=O)[O-])cc1, C9H7N3O4**

Vibrational wavenumbers, cm⁻¹: 25, 33, 42, 61, 96, 117, 162, 179, 225, 289, 310, 346, 377, 419, 445, 515, 543, 556, 606, 639, 675, 714, 716, 748, 780, 802, 844, 869, 872, 884, 966, 982, 985, 993, 997, 1031, 1118, 1133, 1144, 1189, 1217, 1240, 1303, 1314, 1337, 1382, 1386, 1422, 1440, 1525, 1584, 1592, 1641, 1651, 1663, 1693, 3130, 3196, 3209, 3212, 3236, 3236, 3242
Zero-point energy: 100.5 kcal/mol
Entropy at 298.15 K (vibrations below 60 cm^-1 counted as 60): 498.8 J/(mol K)
Rotational constants (GHz): 1.014, 0.225, 0.198

**O=[N+]([O-])/N=C\C=C\[C@H]1CO1, C5H6N2O3**

Vibrational wavenumbers, cm⁻¹: 41, 54, 87, 121, 165, 184, 329, 384, 400, 470, 589, 628, 664, 837, 863, 865, 877, 888, 956, 963, 1003, 1095, 1129, 1163, 1170, 1216, 1271, 1276, 1334, 1354, 1361, 1433, 1527, 1639, 1648, 1703, 3114, 3153, 3163, 3164, 3182, 3213
Zero-point energy: 72.4 kcal/mol
Entropy at 298.15 K (vibrations below 60 cm^-1 counted as 60): 410.9 J/(mol K)
Rotational constants (GHz): 3.884, 0.510, 0.499

**O=[N+]([O-])/N=C/C=C\CF, C4H5FN2O2**

Vibrational wavenumbers, cm⁻¹: 27, 66, 104, 137, 178, 228, 370, 382, 411, 601, 683, 745, 773, 814, 886, 921, 998, 1030, 1045, 1080, 1168, 1268, 1286, 1328, 1352, 1431, 1446, 1500, 1629, 1644, 1710, 3046, 3090, 3160, 3191, 3198
Zero-point energy: 61.4 kcal/mol
Entropy at 298.15 K (vibrations below 60 cm^-1 counted as 60): 395.6 J/(mol K)
Rotational constants (GHz): 3.827, 0.766, 0.669

**O=[N+]([O-])/N=C\C=C\CF, C4H5FN2O2**

Vibrational wavenumbers, cm⁻¹: 46, 63, 87, 141, 208, 220, 323, 373, 547, 605, 645, 676, 802, 864, 885, 958, 964, 1000, 1046, 1130, 1174, 1277, 1285, 1330, 1354, 1373, 1426, 1500, 1642, 1652, 1710, 3046, 3089, 3158, 3159, 3203
Zero-point energy: 61.4 kcal/mol
Entropy at 298.15 K (vibrations below 60 cm^-1 counted as 60): 396.1 J/(mol K)
Rotational constants (GHz): 3.233, 0.809, 0.719